## Conformers (computed, gas phase, atoms numbered as in the SMILES, hydrogens last, ±0.1 kcal/mol)

### O=[N+]([O-])[C@H]1CC[C@H]1C1CC1

conformer	shape	energy above the lowest (kcal/mol)
1	O1-N2-C4-C5 171°; C6-C7-C8-C9 -101°	0.00
2	O1-N2-C4-C5 -24°; C6-C7-C8-C9 -97°	0.33
3	O1-N2-C4-C5 -13°; C6-C7-C8-C9 -40°	0.56
4	O1-N2-C4-C5 -173°; C6-C7-C8-C9 22°	0.61
5	O1-N2-C4-C5 3°; C6-C7-C8-C9 155°	3.73

### O=[N+]([O-])[C@H]1CC[C@H]1CCl

conformer	shape	energy above the lowest (kcal/mol)
1	O1-N2-C4-C5 -165°; C6-C7-C8-Cl9 -70°	0.00
2	O1-N2-C4-C5 -156°; C6-C7-C8-Cl9 49°	0.42
3	O1-N2-C4-C5 151°; C6-C7-C8-Cl9 177°	0.90
4	O1-N2-C4-C5 179°; C6-C7-C8-Cl9 40°	2.38

### O=[N+]([O-])[C@H]1CC[C@@H]1CCl

conformer	shape	energy above the lowest (kcal/mol)
1	O1-N2-C4-C5 -142°; C6-C7-C8-Cl9 -53°	0.00
2	O1-N2-C4-C5 -150°; C6-C7-C8-Cl9 67°	0.94
3	O1-N2-C4-C5 -39°; C6-C7-C8-Cl9 -51°	2.08
4	O1-N2-C4-C5 -25°; C6-C7-C8-Cl9 72°	2.88

### O=[N+]([O-])[C@H]1CC[C@@H]1CO

conformer	shape	energy above the lowest (kcal/mol)
1	O1-N2-C4-C5 -166°; C6-C7-C8-O9 -179°; C7-C8-O9-H18 43°; hydrogen bond O9-H···O1 2.10 Å	0.00
2	O1-N2-C4-C5 -143°; C6-C7-C8-O9 -53°; C7-C8-O9-H18 -175°	0.35
3	O1-N2-C4-C5 122°; C6-C7-C8-O9 -169°; C7-C8-O9-H18 176°	1.88
4	O1-N2-C4-C5 -152°; C6-C7-C8-O9 67°; C7-C8-O9-H18 174°	1.97

### O=[N+]([O-])[C@H]1CC[C@@H]1Cl

conformer	shape	energy above the lowest (kcal/mol)
1	O1-N2-C4-C5 -57°	0.00
2	O1-N2-C4-C5 -68°	2.45

### O=[N+]([O-])[C@H]1CC[C@H]1c1ccc(Cl)cc1

conformer	shape	energy above the lowest (kcal/mol)
1	O1-N2-C4-C5 165°; C6-C7-C8-C9 -151°	0.00
2	O1-N2-C4-C5 -1°; C6-C7-C8-C9 -166°	0.30